Calculated geometry and vibrations of C[C@@H](CCCO)[C@H]1C[C@@](C)(B(O)O)[C@@H]1N, C10H22BNO3 (gas phase, Å, at the energy minimum):

Harmonic vibrations (cm^-1): 22, 29, 49, 57, 78, 91, 113, 141, 166, 186, 213, 248, 250, 254, 258, 264, 292, 298, 318, 334, 382, 424, 459, 482, 534, 543, 560, 589, 597, 696, 728, 758, 826, 858, 866, 896, 903, 929, 946, 984, 1005, 1010, 1014, 1035, 1038, 1057, 1081, 1089, 1102, 1126, 1149, 1169, 1184, 1187, 1206, 1208, 1238, 1252, 1252, 1274, 1293, 1302, 1316, 1328, 1331, 1367, 1392, 1398, 1405, 1409, 1416, 1423, 1436, 1460, 1486, 1491, 1505, 1506, 1508, 1509, 1512, 1533, 1662, 2983, 2998, 3007, 3013, 3016, 3021, 3026, 3033, 3034, 3040, 3062, 3086, 3094, 3095, 3097, 3110, 3118, 3497, 3583, 3848, 3860, 3879
Zero-point energy: 860.0 kJ/mol
Entropy at 298.15 K (vibrations below 60 cm^-1 counted as 60): 571.6 J/(mol K)
Rotational constants (GHz): 1.078, 0.234, 0.224

37
C[C@@H](CCCO)[C@H]1C[C@@](C)(B(O)O)[C@@H]1N
C 1.4067 0.9300 -2.0228
C 0.3067 0.7006 -0.9919
C -1.0387 0.3818 -1.6423
C -1.6231 1.5302 -2.4534
C -2.9841 1.1822 -3.0098
O -3.4544 2.2966 -3.7588
C 0.7092 -0.4038 -0.0317
C 1.9492 -0.1893 0.8677
C 1.2162 -0.8988 2.0378
C 1.5520 -2.3866 2.0808
B 1.2284 -0.2574 3.4702
O 1.9612 0.8422 3.8244
O 0.4130 -0.8029 4.4202
C -0.1236 -0.6273 1.2429
N -1.2012 -1.5850 1.1889
H 2.3640 1.1227 -1.5374
H 1.5228 0.0458 -2.6535
H 1.1868 1.7774 -2.6699
H 0.1891 1.6182 -0.4007
H -0.9129 -0.4967 -2.2854
H -1.7448 0.0874 -0.8622
H -1.7189 2.4200 -1.8265
H -0.9712 1.7949 -3.2869
H -2.9069 0.2955 -3.6472
H -3.6720 0.9494 -2.1911
H -4.3167 2.0799 -4.1149
H 0.8009 -1.3485 -0.5775
H 2.1048 0.8803 1.0414
H 2.8905 -0.6311 0.5430
H 0.8761 -2.9228 2.7465
H 2.5688 -2.5394 2.4456
H 1.4922 -2.8426 1.0897
H 2.5103 1.1598 3.1070
H 0.4653 -0.3243 5.2507
H -0.5468 0.3302 1.5621
H -0.8502 -2.5038 0.9516
H -1.6490 -1.6648 2.0933